## Calculated geometry (isolated molecules, Å, at the energy minimum)

28
C13H14O
C 0.7867 0.1987 -2.4652
H 0.9014 -1.4008 0.3117
H 3.1324 -0.2720 0.6201
C 0.2532 -0.2130 -1.3137
C 2.2419 0.4987 -2.6477
H -4.1137 1.3345 0.9109
C -2.5569 -1.2093 2.5122
H 0.1690 0.3037 -3.3483
H -2.7706 -2.0806 3.1150
C -3.3112 0.7083 1.2748
H -1.7722 1.9022 0.3719
H -0.8068 -0.4305 -1.2625
H -0.4348 -1.5054 2.5796
C -1.2405 -0.8838 2.2085
C 2.4949 -0.1232 -0.2444
O 2.7846 -0.2780 -3.7223
C 3.0325 0.2859 -1.3942
C -1.9912 1.0288 0.9727
H 2.6852 -1.2014 -3.4753
H 4.0989 0.4563 -1.4723
H 0.5707 1.5839 0.7351
H 2.3668 1.5281 -2.9901
H 1.1224 0.4358 1.9487
C -3.5977 -0.4140 2.0428
H -4.6222 -0.6666 2.2767
C 1.0329 -0.3720 -0.0460
C -0.9404 0.2370 1.4326
C 0.4848 0.5486 1.0688

Structure: O[C@H]1C=C[C@H](Cc2ccccc2)C=C1

31
C10H18O3
H -3.9970 1.1254 -0.0538
H -3.0706 2.1444 -1.1839
H 2.1672 -0.7760 1.4803
C 2.0964 -0.6930 -1.2528
H -0.2036 0.9646 0.7378
H -1.8501 -2.6685 2.8151
C 2.3218 0.2154 1.0581
C 0.0849 0.2262 -0.0117
H 3.1787 -0.6092 -1.3556
H 3.3925 0.3618 0.9150
H 1.4627 2.5367 -0.1819
O -2.8148 -0.8872 -1.0139
H -2.4504 1.8511 0.4412
C -3.0021 1.4040 -0.3852
C -1.3074 -2.6122 1.8784
H 2.9493 1.9183 -0.8997
H -0.6525 1.3464 -1.6869
C 1.8727 1.7620 -0.8327
C -0.8078 0.3616 -1.2457
O -1.6169 -0.2308 2.0171
C -2.2730 0.1904 -0.8923
C -1.0601 -1.1795 1.5249
O -0.1397 -1.0830 0.5448
H 1.8638 -1.6949 -0.8954
H 1.6610 -0.5708 -2.2442
H -0.3708 -3.1603 1.9377
H -1.9069 -3.0506 1.0812
C 1.5911 0.3667 -0.2766
H -0.5484 -0.4090 -1.9688
H 1.4584 1.8955 -1.8313
H 1.9719 0.9547 1.7806

Structure: CC(=O)C[C@@H](OC(C)=O)C(C)(C)C

19
C5H10O4
H -0.3350 -0.5080 1.5041
C 0.2018 1.4422 2.2401
H 0.3987 -2.6465 -2.5155
O -0.0110 -0.0732 -2.2593
H 0.3004 2.4591 1.8632
H 1.6861 0.2393 0.2745
C 0.2350 -0.4240 -1.1306
H -1.2799 -2.3536 -2.0227
H 1.1702 1.1232 2.6255
O -1.5725 0.8480 0.6909
O 0.1615 -1.6764 -0.6945
H -1.4997 1.7052 0.2586
H 0.5241 1.7387 -1.5376
H -0.3048 -3.5802 -1.1642
H -0.5190 1.4356 3.0543
C -0.2703 0.5152 1.1372
O 0.7159 1.8394 -0.5958
C 0.6863 0.5406 -0.0543
C -0.2877 -2.6246 -1.6738

Structure: COC(=O)[C@@H](O)[C@@H](C)O